# Calculated reaction thermochemistry (isolated molecules, 298.15 K, machine-learned potential, ±3 kJ/mol)

reaction: type, ΔH (kJ/mol)
BrCONc1nnc[nH]1 + Cl ⇌ ClCONc1nnc[nH]1 + Br: exchange of bromine for chlorine, 6.5
BrCONc1nnc[nH]1 + O[N+](=O)[O-] ⇌ O=[N+]([O-])c1nnc(NOCBr)[nH]1 + O: nitration of the aromatic ring with nitric acid, -92.6
BrCONc1nnc[nH]1 + ClCl ⇌ Clc1nnc(NOCBr)[nH]1 + Cl: chlorination of the aromatic ring, -108.3
BrCONc1nnc[nH]1 + ClCl ⇌ ClC(Br)ONc1nnc[nH]1 + Cl: chlorination of a saturated carbon, -107.1
BrCONc1nnc[nH]1 + N ⇌ NCONc1nnc[nH]1 + Br: exchange of bromine for amino, -3.2
BrCONc1nnsn1 + ClCl ⇌ ClC(Br)ONc1nnsn1 + Cl: chlorination of a saturated carbon, -107.8
BrCONc1nnsn1 + N ⇌ NCONc1nnsn1 + Br: exchange of bromine for amino, -11.3
BrCONc1nnsn1 + Cl ⇌ ClCONc1nnsn1 + Br: exchange of bromine for chlorine, 5.9